# Deprotonation enthalpies (calculated, gas phase, 298.15 K, ±0.6 kcal/mol)

## C[Si](C)(C)c1cccc(CCC(=O)O)c1

ion formed: atom; deprotonation enthalpy (kcal/mol)
- C[Si](C)(C)c1cccc(CCC(=O)[O-])c1: O; 340.8
- C[Si](C)(C)c1cccc(C[CH-]C(=O)O)c1: C; 362.3

## CC(=O)CC(=O)Nc1cccc(C(N)=O)c1

- CC(=O)[CH-]C(=O)Nc1cccc(C(N)=O)c1: C; 327.7
- CC(=O)CC(=O)[N-]c1cccc(C(N)=O)c1: N; 336.3
- [CH2-]C(=O)CC(=O)Nc1cccc(C(N)=O)c1: C; 341.6
- CC(=O)CC(=O)Nc1cccc(C([NH-])=O)c1: N; 355.8

## CC(C)(C)C(C#N)NC(=O)c1ccccc1

- CC(C)(C)C(C#N)[N-]C(=O)c1ccccc1: N; 338.1
- CC(C)(C)[C-](C#N)NC(=O)c1ccccc1: C; 360.3

## NCC1CCOC1=O

- NC[C-]1CCOC1=O: C; 366.5
- [NH-]CC1CCOC1=O: N; 385.4

## C=C(C)C(N)C(=O)NCc1ccc(OC)cc1

- C=C(C)C(N)C(=O)[N-]Cc1ccc(OC)cc1: N; 352.2
- C=C(C)[C-](N)C(=O)NCc1ccc(OC)cc1: C; 358.9
- C=C(C)C([NH-])C(=O)NCc1ccc(OC)cc1: N; 372.9